Bond lengths and angles of O=S(=O)(N[C@]12CCCC[C@H]1COCS2)[C@@]12CCCN[C@H]1CCS2, calculated (gas phase, atoms numbered as in the SMILES, hydrogens last)

| bond | length (Å) |
| --- | --- |
| O1=S2 | 1.437 |
| S2=O3 | 1.431 |
| S2-N4 | 1.657 |
| N4-C5 | 1.478 |
| C5-C6 | 1.528 |
| C6-C7 | 1.526 |
| C7-C8 | 1.524 |
| C8-C9 | 1.527 |
| C9-C10 | 1.535 |
| C10-C11 | 1.528 |
| C11-O12 | 1.413 |
| O12-C13 | 1.399 |
| C13-S14 | 1.808 |
| S2-C15 | 1.839 |
| C15-C16 | 1.532 |
| C16-C17 | 1.533 |
| C17-C18 | 1.531 |
| C18-N19 | 1.466 |
| N19-C20 | 1.440 |
| C20-C21 | 1.515 |
| C21-C22 | 1.533 |
| C22-S23 | 1.846 |
| C10-C5 | 1.544 |
| C20-C15 | 1.550 |
| S14-C5 | 1.847 |
| S23-C15 | 1.806 |

| angle | value (degrees) |
| --- | --- |
| O1-S2-O3 | 118.1 |
| O1-S2-N4 | 107.0 |
| O1-S2-C15 | 109.8 |
| O3-S2-N4 | 111.6 |
| O3-S2-C15 | 106.8 |
| N4-S2-C15 | 102.5 |
| S2-N4-C5 | 121.7 |
| N4-C5-C6 | 112.5 |
| N4-C5-C10 | 104.3 |
| N4-C5-S14 | 107.6 |
| C6-C5-C10 | 111.1 |
| C6-C5-S14 | 111.5 |
| C10-C5-S14 | 109.6 |
| C5-C6-C7 | 112.4 |